## Calculated bonds broken and formed (isolated molecules, 298.15 K, bond dissociation enthalpies in kcal/mol, from a machine-learned potential, ±0.6 kcal/mol)

CN(C)c1cc(O)nc(C=O)n1 + hydrogen chloride, Cl → O=Cc1nc(O)cc(Cl)n1 + dimethylamine, CNC
Broken: C-N in CN(C)c1cc(O)nc(C=O)n1 101.7, Cl-H in hydrogen chloride, Cl 103.0
Formed: C-Cl in O=Cc1nc(O)cc(Cl)n1 93.2, N-H in dimethylamine, CNC 93.8
ΔH = 204.7 - 187.0 = 17.7 kcal/mol